## Calculated torsional energies (gas phase, the rest relaxed at each angle, atoms numbered as in the SMILES, hydrogens last, ±0.1 kcal/mol)

### CC(=O)[C@@H]1CC[C@@H](Cl)C1=O

C1-C2-C4-C5 angle (degrees): torsional energy (kcal/mol)
0: 5.9
30: 4.2
60: 3.3
90: 2.7
120: 3.1
150: 2.1
180: 0.5
210: 0.4
240: 2.0
270: 3.0
300: 4.3
330: 6.3

### C#C[C@@H](O)Cl

C2-C3-O4-H8 angle (degrees): torsional energy (kcal/mol)
0: 2.1
30: 0.4
60: 0.1
90: 1.7
120: 3.0
150: 2.3
180: 1.3
210: 2.1
240: 3.7
270: 4.3
300: 3.9
330: 3.3

### c1cc(-c2ccncn2)ccn1

C2-C3-C4-C5 angle (degrees): torsional energy (kcal/mol)
0: 0.1
30: 0.1
60: 2.1
90: 3.9
120: 2.0
150: 0.1
180: 0.1
210: 0.1
240: 2.0
270: 3.9
300: 2.1
330: 0.1